**Computed enthalpies of isomers (isolated molecules, 298.15 K)**

C9H7FN6O2S (±1.2 kJ/mol)

isomer: ΔH relative to the lowest isomer listed (kJ/mol)
CC(=O)/C=C/N(C(=O)n1ncnn1)c1sncc1F: 0
CC(=O)/C=C\N(C(=O)n1ncnn1)c1sncc1F: 18

C15H25ClN4O (±1.3 kJ/mol)

C[C@@H]1CCC[C@@](CN)(CO)[C@@H](N[C@@H](Cl)c2cnccn2)C1: 0
C[C@@H]1CCC[C@@](CN)(CO)[C@H](N[C@H](Cl)c2cnccn2)C1: 1
C[C@@H]1CCC[C@@](CN)(CO)[C@@H](N[C@H](Cl)c2cnccn2)C1: 6
C[C@@H]1CCC[C@@](CN)(CO)[C@H](N[C@@H](Cl)c2cnccn2)C1: 7

C9H18O2 (±0.9 kJ/mol)

CC(C)(C)[C@@H]1CCC[C@@H](O)O1: 0
CC(C)(C)[C@@H]1CCC[C@H](O)O1: 2

C13H22N6O3S (±1.4 kJ/mol)

NS(=O)(=O)[C@@H]1C[C@@H]2NCCC[C@H]2CCN1[C@@H](O)c1ccnnn1: 0
NS(=O)(=O)[C@@H]1C[C@@H]2NCCC[C@H]2CCN1[C@H](O)c1ccnnn1: 4
NS(=O)(=O)[C@@H]1C[C@H]2NCCC[C@@H]2CCN1[C@@H](O)c1ccnnn1: 16
NS(=O)(=O)[C@@H]1C[C@@H]2NCCC[C@@H]2CCN1[C@@H](O)c1ccnnn1: 22

C14H14N6O2S (±1.4 kJ/mol)

CC[C@@H](/C=C/c1nnns1)c1cc(C(=O)NO)cc2[nH]ncc12: 0
CC[C@@H](/C=C\c1nnns1)c1cc(C(=O)NO)cc2[nH]ncc12: 3

C10H6N2O2 (±3 kJ/mol)

C#Cc1ccc2nc(C(=O)O)[nH]c2c1: 0
C#Cc1c[nH]c2cc([N+](=O)[O-])ccc12: 330

C8H11BrN4O6S2 (±4 kJ/mol)

CS(=O)(=O)[C@@]12C[C@H](Br)N[C@]1(S(=O)(=O)c1nnco1)OCN2: 0
COCOC(=O)[C@@H]1C[C@](Br)(S(=O)(=O)Nc2nnno2)CS1: 14

C5H9FO2 (±0.8 kJ/mol)

COCC/C(O)=C/F: 0
COCC/C(O)=C\F: 2